Reaction thermochemistry (calculated, gas phase, 298.15 K, ±0.03 eV)

reaction	type	heat of reaction (eV)
CCOC1CNCNC1Cl + hydrogen chloride, Cl -> CCOC1CNCNC1 + chlorine, ClCl	reverse of the chlorination of a saturated carbon	1.543
ethane, CC + COC1CNCNC1 -> CCOC1CNCNC1 + methane, C	reverse of the exchange of groups with methane	-0.255